**Geometry, computed (isolated molecules, Å, at the energy minimum)**

23
C5H14N2OSi
H 1.112 -1.885 0.552
C -2.444 -0.072 1.001
O 0.665 1.452 -2.454
H -0.374 -2.606 1.155
H -0.436 1.962 -0.499
Si -0.837 -0.413 0.114
C 0.118 1.228 0.088
H -1.716 -0.297 -2.190
H -3.045 -0.980 1.075
H -2.272 0.295 2.013
H 0.231 1.609 1.105
H 2.537 0.073 0.961
H -1.697 -1.964 -1.594
H -0.206 -1.189 -2.146
H 3.485 0.905 -0.293
N 1.455 1.130 -0.481
H -3.036 0.674 0.469
C 0.174 -1.666 1.063
C 2.619 0.976 0.358
H 0.407 -1.320 2.072
N 1.675 1.277 -1.776
C -1.143 -1.024 -1.615
H 2.726 1.835 1.021
SMILES: CN(C[Si](C)(C)C)N=O

24
C9H9F3N2O
N 2.286 0.873 1.087
C -2.130 -0.621 -0.804
O 2.996 2.863 1.437
C -0.568 0.758 0.394
C -1.730 0.634 -0.352
H -0.255 1.731 0.748
F -4.318 0.107 -1.259
H 2.686 -0.026 -0.726
H 0.390 -2.489 0.456
C -0.205 -1.614 0.232
C -3.359 -0.736 -1.655
C 1.456 -0.227 1.522
C -1.372 -1.747 -0.514
H 2.030 -1.154 1.486
H 3.961 1.081 -0.142
N 2.352 1.925 1.892
C 2.889 0.918 -0.230
H -2.328 1.504 -0.579
F -3.875 -1.969 -1.632
F -3.096 -0.447 -2.939
H 2.468 1.740 -0.808
C 0.202 -0.366 0.692
H -1.687 -2.717 -0.868
H 1.208 -0.019 2.562
SMILES: CN(Cc1ccc(C(F)(F)F)cc1)N=O

23
C8H11N3O
H -1.065 1.254 -1.838
C -2.398 -0.247 0.894
C -1.320 -1.079 1.215
N 2.379 0.043 -0.719
C -0.060 -0.236 -0.671
C -1.131 0.594 -0.982
H 1.107 0.507 -2.301
C 1.194 -0.235 -1.505
N 3.259 -0.937 -0.592
H -3.693 -1.051 2.235
C 2.552 1.282 0.011
C -2.290 0.591 -0.214
H 1.704 1.922 -0.211
H -1.387 -1.728 2.079
H 0.655 -1.721 0.704
H 2.599 1.083 1.080
H -3.110 1.249 -0.470
H 1.372 -1.207 -1.963
N -3.528 -0.208 1.710
H 3.484 1.760 -0.286
O 4.211 -0.668 0.134
C -0.171 -1.072 0.441
H -4.364 0.108 1.249
SMILES: CN(Cc1ccc(N)cc1)N=O

24
C9H12N2O
H 0.183 -0.939 4.307
H 1.576 0.230 2.386
H 1.960 0.160 -0.045
C -0.418 -0.560 2.279
C 0.021 -0.643 -0.500
H 0.372 2.507 -1.760
H -0.748 0.537 4.096
N 0.719 0.583 -2.507
C -1.402 -1.028 1.415
H -1.068 1.497 -2.043
C -0.092 1.781 -2.426
O 2.328 1.770 -3.275
C 0.269 -0.690 -1.986
H -0.642 -0.992 -2.506
C 1.014 -0.175 0.362
H 1.056 -1.403 -2.232
C -1.188 -1.066 0.039
C 0.795 -0.135 1.730
N 1.972 0.649 -2.929
H -1.558 -1.026 4.040
H -1.968 -1.430 -0.617
H -2.349 -1.365 1.818
C -0.650 -0.496 3.762
H -0.182 2.233 -3.410
SMILES: Cc1ccc(CN(C)N=O)cc1

17
C6H9NO
C -1.124 1.648 -0.215
O 0.088 -2.067 -1.765
C -0.729 2.778 -0.068
H 2.583 -0.256 0.347
H -1.540 -0.023 -1.417
C -1.595 0.274 -0.370
C -0.786 -0.727 0.457
H 1.661 -0.513 1.835
H 1.983 -1.491 -1.298
H -0.812 -0.458 1.512
H -2.642 0.216 -0.069
C 0.906 -1.492 -1.071
H -0.389 3.777 0.051
N 0.603 -0.795 0.047
H -1.227 -1.715 0.330
C 1.615 -0.111 0.822
H 1.405 0.956 0.872
SMILES: C#CCCN(C)C=O